**Bond dissociation enthalpies (computed, gas phase, 298.15 K, ±1.9 kJ/mol)**

CS(=O)(=O)CP

| bond | radicals formed | bond dissociation enthalpy (kJ/mol) |
| --- | --- | --- |
| C-S | methyl radical, [CH3] + O=[S](=O)CP | 300 |
| C-S | C[S](=O)=O + [CH2]P | 286 |
| C-P | [CH2]S(C)(=O)=O + [PH2] | 311 |
| C-H | [CH2]S(=O)(=O)CP + hydrogen atom, [H] | 437 |
| C-H | CS(=O)(=O)[CH]P + hydrogen atom, [H] | 407 |
| P-H | CS(=O)(=O)C[PH] + hydrogen atom, [H] | 345 |

CS(=O)(=O)CPCCO

| bond | radicals formed | bond dissociation enthalpy (kJ/mol) |
| --- | --- | --- |
| C-S | methyl radical, [CH3] + O=[S](=O)CPCCO | 297 |
| C-S | C[S](=O)=O + [CH2]PCCO | 300 |
| C-P | [CH2]S(C)(=O)=O + OCC[PH] | 335 |
| C-P | CS(=O)(=O)C[PH] + [CH2]CO | 324 |
| C-C | [CH2]PCS(C)(=O)=O + [CH2]O | 364 |
| C-O | [CH2]CPCS(C)(=O)=O + hydroxyl radical, [OH] | 401 |
| C-H | [CH2]S(=O)(=O)CPCCO + hydrogen atom, [H] | 438 |
| C-H | CS(=O)(=O)[CH]PCCO + hydrogen atom, [H] | 408 |
| P-H | CS(=O)(=O)C[P]CCO + hydrogen atom, [H] | 342 |
| C-H | CS(=O)(=O)CP[CH]CO + hydrogen atom, [H] | 402 |
| C-H | CS(=O)(=O)CPC[CH]O + hydrogen atom, [H] | 389 |
| O-H | CS(=O)(=O)CPCC[O] + hydrogen atom, [H] | 455 |

CS(=O)(=O)PCCN

| bond | radicals formed | bond dissociation enthalpy (kJ/mol) |
| --- | --- | --- |
| C-S | methyl radical, [CH3] + NCCP[S](=O)=O | 279 |
| P-S | C[S](=O)=O + NCC[PH] | 240 |
| C-P | CS(=O)(=O)[PH] + [CH2]CN | 325 |
| C-C | [CH2]PS(C)(=O)=O + [CH2]N | 342 |
| C-N | [CH2]CPS(C)(=O)=O + amino radical, [NH2] | 370 |
| C-H | [CH2]S(=O)(=O)PCCN + hydrogen atom, [H] | 439 |
| P-H | CS(=O)(=O)[P]CCN + hydrogen atom, [H] | 344 |
| C-H | CS(=O)(=O)P[CH]CN + hydrogen atom, [H] | 401 |
| C-H | CS(=O)(=O)PC[CH]N + hydrogen atom, [H] | 380 |
| N-H | CS(=O)(=O)PCC[NH] + hydrogen atom, [H] | 429 |